# Conformers, calculated (isolated molecules, atoms numbered as in the SMILES, hydrogens last, ±0.1 kcal/mol)

## c1noc2c1CCNCN2

| conformer | shape | relative energy (kcal/mol) |
| --- | --- | --- |
| 1 | differs in other angles | 0.00 |
| 2 | differs in other angles | 2.41 |

## C=C(C(=O)OC)[C@@H](O)c1cc(/C=N/OC)nc(OC(F)(F)F)c1

| conformer | shape | relative energy (kcal/mol) |
| --- | --- | --- |
| 1 | C1-C2-C3-O4 -169°; C2-C3-O5-C6 -178°; C1-C2-C7-O8 122°; C2-C7-O8-H30 55°; C2-C7-C9-C10 45°; hydrogen bond O8-H···O4 2.02 Å | 0.00 |
| 2 | C1-C2-C3-O4 -169°; C2-C3-O5-C6 -179°; C1-C2-C7-O8 122°; C2-C7-O8-H30 55°; C2-C7-C9-C10 44°; hydrogen bond O8-H···O4 2.02 Å | 1.53 |
| 3 | C1-C2-C3-O4 172°; C2-C3-O5-C6 179°; C1-C2-C7-O8 -12°; C2-C7-O8-H30 176°; C2-C7-C9-C10 -73° | 1.62 |
| 4 | C1-C2-C3-O4 -169°; C2-C3-O5-C6 -179°; C1-C2-C7-O8 121°; C2-C7-O8-H30 57°; C2-C7-C9-C10 -139°; hydrogen bond O8-H···O4 2.04 Å | 1.73 |
| 5 | C1-C2-C3-O4 172°; C2-C3-O5-C6 179°; C1-C2-C7-O8 -22°; C2-C7-O8-H30 -63°; C2-C7-C9-C10 -94° | 2.18 |

## C=C(C(=O)OC)[C@@H](O)c1cc(/C=N\OC)nc(OC(F)(F)F)c1

| conformer | shape | relative energy (kcal/mol) |
| --- | --- | --- |
| 1 | C1-C2-C3-O4 173°; C2-C3-O5-C6 179°; C1-C2-C7-O8 -118°; C2-C7-O8-H30 -61°; C2-C7-C9-C10 73°; hydrogen bond O8-H···O4 2.06 Å | 0.00 |
| 2 | C1-C2-C3-O4 -168°; C2-C3-O5-C6 -179°; C1-C2-C7-O8 121°; C2-C7-O8-H30 57°; C2-C7-C9-C10 -142°; hydrogen bond O8-H···O4 2.04 Å | 0.41 |
| 3 | C1-C2-C3-O4 11°; C2-C3-O5-C6 -178°; C1-C2-C7-O8 115°; C2-C7-O8-H30 59°; C2-C7-C9-C10 30° | 1.25 |
| 4 | C1-C2-C3-O4 8°; C2-C3-O5-C6 -178°; C1-C2-C7-O8 116°; C2-C7-O8-H30 60°; C2-C7-C9-C10 -145° | 1.75 |
| 5 | C1-C2-C3-O4 -170°; C2-C3-O5-C6 -179°; C1-C2-C7-O8 121°; C2-C7-O8-H30 58°; C2-C7-C9-C10 -146°; hydrogen bond O8-H···O4 2.05 Å | 1.90 |

## NC(=O)c1cccc(NCC(=O)O)c1

| conformer | shape | relative energy (kcal/mol) |
| --- | --- | --- |
| 1 | H15-N1-C2-O3 160°; N1-C2-C4-C5 -18°; C7-C8-N9-C10 165°; C8-N9-C10-C11 -164°; N9-C10-C11-O12 10° | 0.00 |
| 2 | H15-N1-C2-O3 160°; N1-C2-C4-C5 -20°; C7-C8-N9-C10 -19°; C8-N9-C10-C11 -163°; N9-C10-C11-O12 10° | 0.46 |
| 3 | H15-N1-C2-O3 10°; N1-C2-C4-C5 159°; C7-C8-N9-C10 19°; C8-N9-C10-C11 162°; N9-C10-C11-O12 -11° | 0.87 |
| 4 | H15-N1-C2-O3 157°; N1-C2-C4-C5 157°; C7-C8-N9-C10 162°; C8-N9-C10-C11 -162°; N9-C10-C11-O12 10° | 0.92 |
| 5 | H15-N1-C2-O3 -160°; N1-C2-C4-C5 17°; C7-C8-N9-C10 162°; C8-N9-C10-C11 -65°; N9-C10-C11-O12 -19° | 0.98 |

## O=S(=O)(NC1CCSCC1)c1ccccc1NCc1cnccn1

| conformer | shape | relative energy (kcal/mol) |
| --- | --- | --- |
| 1 | O1-S2-N4-C5 179°; S2-N4-C5-C6 132°; O1-S2-C11-C12 141°; C15-C16-N17-C18 33°; C16-N17-C18-C19 138°; N4 on C5 equatorial; hydrogen bond N4-H···N24 2.08 Å; hydrogen bond N17-H···O1 1.99 Å | 0.00 |
| 2 | O1-S2-N4-C5 -55°; S2-N4-C5-C6 -114°; O1-S2-C11-C12 6°; C15-C16-N17-C18 -8°; C16-N17-C18-C19 76°; N4 on C5 equatorial; hydrogen bond N17-H···O3 2.02 Å | 0.20 |
| 3 | O1-S2-N4-C5 179°; S2-N4-C5-C6 137°; O1-S2-C11-C12 137°; C15-C16-N17-C18 -10°; C16-N17-C18-C19 -175°; N4 on C5 equatorial; hydrogen bond N17-H···O1 2.07 Å | 1.10 |
| 4 | O1-S2-N4-C5 165°; S2-N4-C5-C6 -91°; O1-S2-C11-C12 -144°; C15-C16-N17-C18 -11°; C16-N17-C18-C19 -69°; N4 on C5 axial; hydrogen bond N17-H···O1 1.99 Å | 1.58 |
| 5 | O1-S2-N4-C5 -36°; S2-N4-C5-C6 -146°; O1-S2-C11-C12 9°; C15-C16-N17-C18 -13°; C16-N17-C18-C19 -174°; N4 on C5 equatorial; hydrogen bond N17-H···O3 2.01 Å | 4.26 |

## C=CC[C@@H](C#N)COc1ccccc1

| conformer | shape | relative energy (kcal/mol) |
| --- | --- | --- |
| 1 | C1-C2-C3-C4 117°; C2-C3-C4-C5 62°; C3-C4-C7-O8 63°; C4-C7-O8-C9 -179°; C7-O8-C9-C10 179° | 0.00 |
| 2 | C1-C2-C3-C4 -114°; C2-C3-C4-C5 66°; C3-C4-C7-O8 64°; C4-C7-O8-C9 -179°; C7-O8-C9-C10 -1° | 0.26 |
| 3 | C1-C2-C3-C4 110°; C2-C3-C4-C5 176°; C3-C4-C7-O8 -57°; C4-C7-O8-C9 176°; C7-O8-C9-C10 -179° | 0.30 |
| 4 | C1-C2-C3-C4 105°; C2-C3-C4-C5 -68°; C3-C4-C7-O8 56°; C4-C7-O8-C9 -179°; C7-O8-C9-C10 -1° | 0.36 |
| 5 | C1-C2-C3-C4 -114°; C2-C3-C4-C5 -59°; C3-C4-C7-O8 57°; C4-C7-O8-C9 76°; C7-O8-C9-C10 -174° | 0.36 |